Computed molecules in contact (gas phase, best geometry found, against the relaxed molecules far apart, machine-learned potential, ±0.4 kJ/mol)

pair: energy gained on contact (kJ/mol), closest contact
- CC(N)=O with CF: 24.9, H···F 1.99 Å